## Conformers (computed, isolated molecules, atoms numbered as in the SMILES, hydrogens last, ±0.1 kcal/mol)

### C=C[C@H](CF)OC/C=C/[SiH3]

conformer,shape,relative energy (kcal/mol)
1,C1-C2-C3-C4 -118°; C2-C3-C4-F5 -54°; C2-C3-O6-C7 -69°; C3-O6-C7-C8 -180°; O6-C7-C8-C9 -3°,0.00
2,C1-C2-C3-C4 -121°; C2-C3-C4-F5 -53°; C2-C3-O6-C7 -70°; C3-O6-C7-C8 -81°; O6-C7-C8-C9 -8°,0.14
3,C1-C2-C3-C4 -117°; C2-C3-C4-F5 171°; C2-C3-O6-C7 -75°; C3-O6-C7-C8 -177°; O6-C7-C8-C9 -132°,0.32
4,C1-C2-C3-C4 -120°; C2-C3-C4-F5 63°; C2-C3-O6-C7 -72°; C3-O6-C7-C8 175°; O6-C7-C8-C9 129°,0.49
5,C1-C2-C3-C4 -105°; C2-C3-C4-F5 174°; C2-C3-O6-C7 -162°; C3-O6-C7-C8 163°; O6-C7-C8-C9 -4°,0.78

### CC(=O)[C@H]1CCCN[C@@]1(C(=O)CO)[C@@H](O)Br

conformer,shape,relative energy (kcal/mol)
1,C1-C2-C4-C5 -16°; N8-C9-C10-O11 145°; C9-C10-C12-O13 -175°; C10-C12-O13-H30 1°; N8-C9-C14-O15 -178°; C2 on C4 equatorial; C10 on C9 equatorial; C14 on C9 axial; hydrogen bond O13-H···O11 2.03 Å; hydrogen bond O15-H···O11 1.86 Å,0.00
2,C1-C2-C4-C5 123°; N8-C9-C10-O11 -126°; C9-C10-C12-O13 176°; C10-C12-O13-H30 4°; N8-C9-C14-O15 85°; C2 on C4 equatorial; C10 on C9 equatorial; C14 on C9 axial; hydrogen bond O13-H···O11 2.02 Å; hydrogen bond O15-H···O3 1.78 Å,3.03
3,C1-C2-C4-C5 118°; N8-C9-C10-O11 -124°; C9-C10-C12-O13 174°; C10-C12-O13-H30 6°; N8-C9-C14-O15 84°; C2 on C4 equatorial; C10 on C9 equatorial; C14 on C9 axial; hydrogen bond O13-H···O11 2.01 Å; hydrogen bond O15-H···O3 1.77 Å,3.22
4,C1-C2-C4-C5 89°; N8-C9-C10-O11 -161°; C9-C10-C12-O13 173°; C10-C12-O13-H30 5°; N8-C9-C14-O15 168°; C2 on C4 axial; C10 on C9 axial; C14 on C9 equatorial; hydrogen bond O13-H···O11 2.00 Å,3.45
5,C1-C2-C4-C5 90°; N8-C9-C10-O11 -150°; C9-C10-C12-O13 -165°; C10-C12-O13-H30 -20°; N8-C9-C14-O15 177°; C2 on C4 axial; C10 on C9 axial; C14 on C9 equatorial; hydrogen bond O13-H···O11 2.04 Å,3.74

### C[C@H](C[C@@H](C)c1sccc1NN)c1cncnn1

conformer,shape,relative energy (kcal/mol)
1,C1-C2-C3-C4 -173°; C2-C3-C4-C5 -169°; C3-C4-C6-S7 -66°; C9-C10-N11-N12 -135°; C10-N11-N12-H32 -98°,0.00
2,C1-C2-C3-C4 161°; C2-C3-C4-C5 171°; C3-C4-C6-S7 -69°; C9-C10-N11-N12 19°; C10-N11-N12-H32 -81°; hydrogen bond N11-H···N18 2.14 Å,0.05
3,C1-C2-C3-C4 -50°; C2-C3-C4-C5 176°; C3-C4-C6-S7 -61°; C9-C10-N11-N12 -35°; C10-N11-N12-H32 -31°,1.08
4,C1-C2-C3-C4 178°; C2-C3-C4-C5 -177°; C3-C4-C6-S7 124°; C9-C10-N11-N12 -86°; C10-N11-N12-H32 -163°,3.33

### CCOC(F)(F)c1cc(NCc2nc[nH]n2)ccc1F

conformer,shape,relative energy (kcal/mol)
1,C1-C2-O3-C4 -172°; C2-O3-C4-F5 64°; O3-C4-C7-C8 -116°; C8-C9-N10-C11 -21°; C9-N10-C11-C12 -59°,0.00
2,C1-C2-O3-C4 177°; C2-O3-C4-F5 -55°; O3-C4-C7-C8 -118°; C8-C9-N10-C11 161°; C9-N10-C11-C12 -60°,0.13
3,C1-C2-O3-C4 176°; C2-O3-C4-F5 -63°; O3-C4-C7-C8 117°; C8-C9-N10-C11 22°; C9-N10-C11-C12 168°,0.31
4,C1-C2-O3-C4 -175°; C2-O3-C4-F5 -52°; O3-C4-C7-C8 -116°; C8-C9-N10-C11 20°; C9-N10-C11-C12 167°,0.32
5,C1-C2-O3-C4 -171°; C2-O3-C4-F5 -51°; O3-C4-C7-C8 -115°; C8-C9-N10-C11 -19°; C9-N10-C11-C12 -165°,0.71